Calculated positions (bohr) and forces (hartree/bohr, ±0.00018), distorted molecules. Atoms in the order of the SMILES, hydrogens last

C=C(/C=C\C1CC1)c1ccc(C#N)cc1

Energy above the relaxed shape: 0.0556 hartree

atom,x (bohr),y (bohr),z (bohr),Fx (hartree/bohr),Fy (hartree/bohr),Fz (hartree/bohr)
C1,-1.152,-5.592,2.427,-0.0443,-0.0762,-0.0378
C2,-0.085,-3.468,1.843,-0.0043,0.0585,-0.0231
C3,1.435,-2.120,3.774,-0.0529,0.0861,-0.0846
C4,1.722,0.428,3.995,0.0060,0.0069,0.0201
C5,0.519,2.618,2.625,0.0030,-0.0448,-0.0012
C6,0.401,5.112,3.909,-0.0087,0.0038,0.0190
C7,2.209,4.734,1.852,0.0197,0.0071,-0.0272
C8,-0.643,-2.258,-0.742,0.0494,-0.0048,0.0311
C9,-2.880,-2.302,-2.006,-0.0696,-0.0554,0.0966
C10,-3.344,-1.303,-4.235,0.0084,0.0053,-0.0239
C11,-1.334,-0.331,-5.450,0.0387,0.0596,-0.0785
C12,-1.652,0.875,-8.042,-0.0009,-0.0316,0.0463
N13,-1.981,1.546,-10.086,-0.0006,0.0088,-0.0129
C14,1.087,-0.118,-4.441,-0.0403,-0.0355,0.0597
C15,1.372,-1.106,-1.937,0.0231,0.0138,-0.0366
H16,-2.322,-6.803,0.972,0.0234,0.0305,0.0295
H17,-0.840,-6.546,4.153,0.0032,-0.0049,0.0184
H18,2.413,-3.140,4.930,0.0553,-0.0649,0.0703
H19,2.999,1.046,5.599,-0.0143,-0.0070,-0.0200
H20,-0.946,2.051,1.302,0.0010,0.0076,0.0043
H21,1.197,5.108,5.778,-0.0018,0.0034,0.0056
H22,-1.270,6.253,3.654,0.0022,0.0013,-0.0012
H23,1.776,5.569,0.035,0.0006,0.0007,0.0013
H24,4.238,4.582,2.198,-0.0090,0.0006,0.0038
H25,-4.554,-3.177,-0.891,0.0290,0.0141,-0.0219
H26,-5.093,-1.387,-5.067,-0.0380,0.0001,-0.0174
H27,2.537,0.730,-5.418,0.0300,0.0162,-0.0196
H28,3.243,-1.034,-1.068,-0.0081,0.0006,0.0000

Bond to hydrogen, length, relaxed length, force on H away from its neighbour:
C1–H16 2.225 2.042 -0.0482
C1–H17 1.997 2.045 0.0187
C3–H18 1.826 2.047 0.1104
C4–H19 2.141 2.051 -0.0255
C5–H20 2.054 2.037 -0.0056
C6–H21 2.031 2.041 0.0044
C6–H22 2.039 2.038 -0.0009
C7–H23 2.046 2.040 -0.0010
C7–H24 2.064 2.042 -0.0083
C9–H25 2.193 2.043 -0.0389
C10–H26 1.939 2.042 0.0417
C14–H27 1.943 2.043 0.0393
C15–H28 2.064 2.043 -0.0073

O=C(CF)/N=C\C(F)(F)F

Energy above the relaxed shape: 0.0194 hartree

atom,x (bohr),y (bohr),z (bohr),Fx (hartree/bohr),Fy (hartree/bohr),Fz (hartree/bohr)
O1,1.981,2.121,3.213,0.0004,0.0000,-0.0009
C2,0.171,1.308,2.107,-0.0032,0.0017,0.0030
C3,-1.827,3.042,1.013,-0.0400,0.0214,0.0479
F4,-3.365,1.790,-0.670,0.0020,0.0030,0.0044
N5,-0.413,-1.273,2.012,-0.0002,-0.0008,-0.0004
C6,0.154,-2.768,0.252,0.0001,0.0006,0.0003
C7,1.554,-2.092,-2.156,0.0004,-0.0001,-0.0002
F8,0.236,-2.886,-4.148,-0.0002,0.0000,-0.0001
F9,1.928,0.379,-2.393,0.0000,0.0000,0.0000
F10,3.795,-3.240,-2.208,-0.0001,0.0000,0.0001
H11,-3.209,3.934,2.856,0.0438,-0.0275,-0.0569
H12,-0.868,4.580,0.046,-0.0028,0.0018,0.0025
H13,-0.369,-4.747,0.383,0.0000,-0.0002,0.0001

Bond to hydrogen, length, relaxed length, force on H away from its neighbour:
C3–H11 2.470 2.058 -0.0769
C3–H12 2.054 2.054 -0.0011
C6–H13 2.051 2.051 0.0002

CC(=O)[C@H](O)CCl

Energy above the relaxed shape: 0.0107 hartree

atom,x (bohr),y (bohr),z (bohr),Fx (hartree/bohr),Fy (hartree/bohr),Fz (hartree/bohr)
C1,2.522,1.301,1.670,0.0387,0.0879,0.0092
C2,0.692,1.711,-0.367,-0.0174,-0.0150,-0.0132
O3,0.036,3.741,-1.212,0.0052,-0.0002,0.0052
C4,-0.507,-0.668,-1.485,-0.0028,0.0024,-0.0048
O5,-2.112,0.018,-3.473,-0.0008,-0.0010,-0.0009
C6,-2.097,-2.138,0.424,0.0004,-0.0004,0.0000
Cl7,-0.228,-3.994,2.526,-0.0006,-0.0011,0.0002
H8,3.550,3.289,1.950,-0.0207,-0.0413,-0.0051
H9,1.682,0.930,3.446,-0.0118,-0.0103,0.0152
H10,3.978,0.005,1.261,0.0100,-0.0211,-0.0061
H11,1.009,-1.900,-2.171,-0.0001,0.0000,0.0000
H12,-2.059,1.847,-3.533,0.0000,-0.0004,0.0000
H13,-3.293,-3.434,-0.620,0.0001,0.0002,0.0000
H14,-3.269,-0.888,1.555,-0.0002,0.0003,0.0002

Bond to hydrogen, length, relaxed length, force on H away from its neighbour:
C1–H8 2.256 2.050 -0.0465
C1–H9 1.999 2.059 0.0204
C1–H10 1.992 2.056 0.0223
C4–H11 2.070 2.070 -0.0001
O5–H12 1.831 1.831 -0.0004
C6–H13 2.049 2.049 -0.0002
C6–H14 2.053 2.053 0.0004

C=NOC(=O)Cc1ccc(Cl)cc1

Energy above the relaxed shape: 0.0092 hartree

atom,x (bohr),y (bohr),z (bohr),Fx (hartree/bohr),Fy (hartree/bohr),Fz (hartree/bohr)
C1,0.796,5.279,-3.837,0.0089,-0.0011,-0.0094
N2,0.922,4.276,-1.680,-0.0166,-0.0069,0.0204
O3,3.327,3.384,-1.144,0.0152,0.0031,-0.0112
C4,3.622,2.089,1.064,-0.0002,-0.0043,0.0145
O5,5.712,1.358,1.573,-0.0087,0.0036,-0.0042
C6,1.276,1.563,2.686,0.0303,0.0106,-0.0053
C7,-0.106,-0.580,1.495,-0.0161,-0.0224,0.0084
C8,1.025,-3.010,1.338,0.0022,0.0453,0.0015
C9,-0.286,-4.961,0.320,0.0186,-0.0390,0.0019
C10,-2.723,-4.645,-0.392,-0.0518,0.0066,-0.0224
Cl11,-4.440,-7.137,-1.739,0.0063,-0.0006,0.0036
C12,-4.020,-2.339,-0.257,0.0474,0.0029,0.0184
C13,-2.635,-0.301,0.742,0.0018,-0.0114,-0.0034
H14,2.411,5.395,-5.086,0.0008,0.0007,-0.0015
H15,-1.039,5.933,-4.397,-0.0032,0.0038,-0.0008
H16,2.064,1.158,4.567,-0.0062,-0.0038,-0.0070
H17,0.194,3.282,2.786,-0.0090,0.0020,-0.0002
H18,2.970,-3.239,1.864,0.0052,-0.0009,0.0041
H19,0.615,-6.823,0.165,-0.0065,0.0090,-0.0010
H20,-5.907,-2.102,-0.838,-0.0182,-0.0017,-0.0063
H21,-3.551,1.504,0.938,0.0001,0.0047,-0.0002

Bond to hydrogen, length, relaxed length, force on H away from its neighbour:
C1–H14 2.045 2.048 0.0016
C1–H15 2.027 2.041 0.0043
C6–H16 2.079 2.057 -0.0079
C6–H17 2.034 2.051 0.0065
C8–H18 2.028 2.045 0.0062
C9–H19 2.074 2.039 -0.0108
C12–H20 1.989 2.040 0.0189
C13–H21 2.034 2.042 0.0041

C=CN[C@H](C=C)C(=O)OC

Energy above the relaxed shape: 0.4168 hartree

atom,x (bohr),y (bohr),z (bohr),Fx (hartree/bohr),Fy (hartree/bohr),Fz (hartree/bohr)
C1,4.388,4.290,-0.840,-0.5673,-0.5977,0.2035
C2,3.999,1.998,-2.288,0.0022,0.0675,0.0314
N3,2.422,0.007,-2.040,-0.0759,-0.0405,0.0449
C4,0.172,0.572,0.018,0.0568,-0.2096,0.0190
C5,0.716,0.027,2.893,-0.0244,0.0280,-0.0973
C6,2.810,-0.991,3.561,0.0451,0.0078,-0.0926
C7,-2.207,-1.636,-0.847,0.1598,0.1613,0.0589
O8,-1.869,-2.569,-2.710,0.0024,-0.1163,-0.1422
O9,-4.026,-0.923,0.350,-0.1310,0.0133,0.0782
C10,-6.232,-2.238,-0.215,0.0559,-0.1317,-0.1576
H11,3.130,4.279,1.044,0.0387,0.0115,-0.0453
H12,5.331,5.235,-1.191,0.5066,0.5083,-0.1873
H13,4.924,1.779,-3.974,0.0346,0.0037,-0.0403
H14,1.699,-1.326,-3.525,0.0306,0.0516,0.0432
H15,-0.010,2.241,-0.538,-0.0470,0.1500,-0.0325
H16,-0.967,0.462,3.764,-0.0281,0.0044,0.0394
H17,3.155,-1.518,5.298,0.0242,-0.0282,0.0870
H18,4.238,-1.137,1.935,-0.0173,-0.0043,0.0340
H19,-7.714,-2.166,0.818,-0.0869,0.0256,0.0855
H20,-7.015,-2.256,-2.446,0.0299,0.0191,0.0580
H21,-5.758,-4.771,-0.338,-0.0090,0.0761,0.0121

Bond to hydrogen, length, relaxed length, force on H away from its neighbour:
C1–H11 2.265 2.041 -0.0592
C1–H12 1.380 2.037 0.7417
C2–H13 1.936 2.044 0.0512
N3–H14 2.122 1.901 -0.0731
C4–H15 1.769 2.078 0.1566
C5–H16 1.944 2.046 0.0430
C6–H17 1.848 2.040 0.0944
C6–H18 2.169 2.040 -0.0366
C10–H19 1.808 2.048 0.1211
C10–H20 2.364 2.053 -0.0648
C10–H21 2.580 2.054 -0.0769

COC/C=N\OC(=O)CCl

Energy above the relaxed shape: 0.1387 hartree

atom,x (bohr),y (bohr),z (bohr),Fx (hartree/bohr),Fy (hartree/bohr),Fz (hartree/bohr)
C1,2.163,-0.250,-6.811,-0.0345,-0.1369,0.0979
O2,2.089,1.038,-4.461,0.0420,0.0378,-0.0438
C3,1.157,-0.078,-2.366,-0.0787,-0.0114,0.0108
C4,1.285,1.916,-0.222,-0.1353,-0.2886,0.0902
N5,0.324,1.291,2.174,0.0401,0.0696,-0.0806
O6,-1.173,-0.800,2.155,0.0403,-0.0024,-0.0530
C7,-2.259,-1.297,4.286,-0.0898,-0.0786,0.0230
O8,-3.557,-3.294,4.177,0.0399,0.0604,0.0252
C9,-2.328,0.712,6.354,0.0671,0.0172,-0.0267
Cl10,-4.073,-0.145,8.881,-0.0204,-0.0093,0.0239
H11,0.271,-1.109,-7.210,0.0072,0.0271,-0.0127
H12,3.010,-2.454,-6.195,-0.0077,0.0548,-0.0203
H13,3.321,0.351,-8.230,0.0223,0.0327,-0.0298
H14,1.838,-1.997,-1.759,0.0103,0.0189,-0.0068
H15,-1.027,-0.600,-2.867,0.0390,0.0126,0.0206
H16,1.897,3.480,-0.320,0.0953,0.2115,-0.0167
H17,-3.095,2.482,5.405,0.0161,-0.0200,0.0167
H18,-0.157,0.944,7.017,-0.0533,0.0046,-0.0180

Bond to hydrogen, length, relaxed length, force on H away from its neighbour:
C1–H11 2.116 2.068 -0.0150
C1–H12 2.440 2.065 -0.0573
C1–H13 1.928 2.050 0.0455
C3–H14 2.125 2.071 -0.0157
C3–H15 2.301 2.071 -0.0444
C4–H16 1.682 2.044 0.2323
C9–H17 2.150 2.051 -0.0296
C9–H18 2.282 2.049 -0.0555